Isomers (computed, gas phase, 298.15 K)

C4H10OSi (±0.013 eV):

isomer	enthalpy above the lowest of these (eV)
[SiH3]CC[C@H]1CO1	1.851
CCO/C=C/[SiH3]	1.398
C[C@H](O)/C=C/[SiH3]	1.231
C[C@H]([SiH3])CC=O	0.917
O=CCCC[SiH3]	0.883
C[C@H](C=O)C[SiH3]	0.846
CC(=O)CC[SiH3]	0.568
C[Si](C)(C)C=O	0.000

C13H21N3O4 (±0.04 eV):

isomer	enthalpy above the lowest of these (eV)
CC[C@]1(Cc2cnoc2NO)CCN[C@H]1OCC(C)=O	4.721
CN[C@H](O)[C@@]1(OC)CC[C@@H]1/C=N/c1ocnc1CCO	3.654
COC(=O)n1c(NO)cc(OC)c1NC1CCCCC1	3.558
COC(=O)[C@H]1CCC[C@H]([C@H](CCO)Cc2nnon2)C1	3.429
CC(C)[C@H](O)C[C@@H]1CC[C@H]1[C@H](O)OC(=O)c1nc[nH]n1	1.880
COC(=O)[C@]12C[C@H](CN)O[C@H]1C[C@@H](C[C@H](O)C#N)CN2	1.808
CCOc1nnc(C[C@H](N)CO)c(C(=O)O)c1C(C)C	1.632
C[C@H]1C[C@H](NC(=O)[C@H]2CCCOC2)N(C(=O)C(N)=O)C1	0.000

C14H15NO (±0.011 eV):

isomer	enthalpy above the lowest of these (eV)
CC(=O)[C@H]1CC[C@H](c2ccc(C#N)cc2)C1	0.044
CC(=O)[C@H]1CC[C@@H](c2ccc(C#N)cc2)C1	0.000

C8H16O3S (±0.02 eV):

isomer	enthalpy above the lowest of these (eV)
COCS(=O)(=O)C1CCCCC1	0.915
CO[C@@H]1CC[C@@H](S(C)(=O)=O)CC1	0.693
CO[C@H]1CCCC[C@@H]1S(C)(=O)=O	0.659
CC(=O)CCCCCS(C)(=O)=O	0.385
CSC[C@H](C)OC(=O)CCCO	0.000